Bond dissociation enthalpy by substituent (computed, isolated molecules, 298.15 K, from a machine-learned potential, ±2 kJ/mol)

substituent,molecule,product,bond dissociation enthalpy (kJ/mol)
isopropenyl,C=C(C)CC(CO)C1CC1,[CH2]C(=C)C + OC[CH]C1CC1,310.1
4-pyridyl,OCC(Cc1ccncc1)C1CC1,OC[CH]C1CC1 + [CH2]c1ccncc1,321.5
dimethylphosphino,CP(C)CC(CO)C1CC1,[CH2]P(C)C + OC[CH]C1CC1,343.2
hydroxy,OCC(CO)C1CC1,[CH2]O + OC[CH]C1CC1,355.5
methoxy,COCC(CO)C1CC1,[CH2]OC + OC[CH]C1CC1,358.9
H,CC(CO)C1CC1,[CH3] + OC[CH]C1CC1,366.7
hydroxymethyl,OCCC(CO)C1CC1,[CH2]CO + OC[CH]C1CC1,367.7
difluoromethyl,OCC(CC(F)F)C1CC1,OC[CH]C1CC1 + [CH2]C(F)F,373.9

substituent,molecule,product,bond dissociation enthalpy (kJ/mol)
silyl,CS(=O)(=O)c1ccc([SiH3])cc1,CS(=O)(=O)c1[c]cc([SiH3])cc1 + [H],477.6
ethyl,CCc1ccc(S(C)(=O)=O)cc1,CCc1c[c]c(S(C)(=O)=O)cc1 + [H],478.1
methoxy,COc1ccc(S(C)(=O)=O)cc1,COc1c[c]c(S(C)(=O)=O)cc1 + [H],478.1
isopropyl,CC(C)c1ccc(S(C)(=O)=O)cc1,CC(C)c1c[c]c(S(C)(=O)=O)cc1 + [H],478.2
vinyl,C=Cc1ccc(S(C)(=O)=O)cc1,C=Cc1c[c]c(S(C)(=O)=O)cc1 + [H],478.3
amino,CS(=O)(=O)c1ccc(N)cc1,CS(=O)(=O)c1[c]cc(N)cc1 + [H],478.5
formyl,CS(=O)(=O)c1ccc(C=O)cc1,CS(=O)(=O)c1[c]cc(C=O)cc1 + [H],478.7
H,CS(=O)(=O)c1ccccc1,CS(=O)(=O)c1[c]cccc1 + [H],478.8
carbamoyl,CS(=O)(=O)c1ccc(C(N)=O)cc1,CS(=O)(=O)c1[c]cc(C(N)=O)cc1 + [H],478.8
acetoxy,CC(=O)Oc1ccc(S(C)(=O)=O)cc1,CC(=O)Oc1c[c]c(S(C)(=O)=O)cc1 + [H],479.5
ethynyl,C#Cc1ccc(S(C)(=O)=O)cc1,C#Cc1c[c]c(S(C)(=O)=O)cc1 + [H],479.6
carboxy,CS(=O)(=O)c1ccc(C(=O)O)cc1,CS(=O)(=O)c1[c]cc(C(=O)O)cc1 + [H],480.1
methylsulfonyl,CS(=O)(=O)c1ccc(S(C)(=O)=O)cc1,CS(=O)(=O)c1[c]cc(S(C)(=O)=O)cc1 + [H],480.3

substituent,molecule,product,bond dissociation enthalpy (kJ/mol)
vinyl,C=CC(O)CC(=O)CBr,C=C[CH]CC(=O)CBr + [OH],344.8
ethynyl,C#CC(O)CC(=O)CBr,C#C[CH]CC(=O)CBr + [OH],349.2
4-cyanophenyl,N#Cc1ccc(C(O)CC(=O)CBr)cc1,N#Cc1ccc([CH]CC(=O)CBr)cc1 + [OH],361.0
cyano,N#CC(O)CC(=O)CBr,N#C[CH]CC(=O)CBr + [OH],361.6
mercapto,O=C(CBr)CC(O)S,O=C(CBr)C[CH]S + [OH],379.0
carboxy,O=C(CBr)CC(O)C(=O)O,O=C(O)[CH]CC(=O)CBr + [OH],379.2
acetamido,CC(=O)NC(O)CC(=O)CBr,CC(=O)N[CH]CC(=O)CBr + [OH],400.7
H,O=C(CBr)CCO,[CH2]CC(=O)CBr + [OH],402.2
phenoxy,O=C(CBr)CC(O)Oc1ccccc1,O=C(CBr)C[CH]Oc1ccccc1 + [OH],419.4